# Effects of one substituent, computed (isolated molecules, 298.15 K, ±0.5 kcal/mol)

## Bond dissociation enthalpy

substituent	molecule	product	bond dissociation enthalpy (kcal/mol)
ethynyl	C#CC(C)(C)CC(C)(C)C	C#CC([CH2])(C)CC(C)(C)C + [H]	103.2
carboxy	CC(C)(C)CC(C)(C)C(=O)O	[CH2]C(C)(CC(C)(C)C)C(=O)O + [H]	102.4
aminomethyl	CC(C)(C)CC(C)(C)CN	[CH2]C(C)(CN)CC(C)(C)C + [H]	100.5
acetyl	CC(=O)C(C)(C)CC(C)(C)C	[CH2]C(C)(CC(C)(C)C)C(C)=O + [H]	101.0
benzyl	CC(C)(C)CC(C)(C)Cc1ccccc1	[CH2]C(C)(Cc1ccccc1)CC(C)(C)C + [H]	100.6
mercapto	CC(C)(C)CC(C)(C)S	[CH2]C(C)(S)CC(C)(C)C + [H]	100.8
dimethylamino	CN(C)C(C)(C)CC(C)(C)C	[CH2]C(C)(CC(C)(C)C)N(C)C + [H]	101.2
H	CC(C)CC(C)(C)C	[CH2]C(C)CC(C)(C)C + [H]	101.1
carbamoyl	CC(C)(C)CC(C)(C)C(N)=O	[CH2]C(C)(CC(C)(C)C)C(N)=O + [H]	100.6
trifluoromethyl	CC(C)(C)CC(C)(C)C(F)(F)F	[CH2]C(C)(CC(C)(C)C)C(F)(F)F + [H]	101.6
acetoxy	CC(=O)OC(C)(C)CC(C)(C)C	[CH2]C(C)(CC(C)(C)C)OC(C)=O + [H]	102.0
isopropyl	CC(C)C(C)(C)CC(C)(C)C	[CH2]C(C)(CC(C)(C)C)C(C)C + [H]	100.3
methoxy	COC(C)(C)CC(C)(C)C	[CH2]C(C)(CC(C)(C)C)OC + [H]	101.4
methylsulfonyl	CC(C)(C)CC(C)(C)S(C)(=O)=O	[CH2]C(C)(CC(C)(C)C)S(C)(=O)=O + [H]	99.7
nitro	CC(C)(C)CC(C)(C)[N+](=O)[O-]	[CH2]C(C)(CC(C)(C)C)[N+](=O)[O-] + [H]	102.5
hydroxymethyl	CC(C)(C)CC(C)(C)CO	[CH2]C(C)(CO)CC(C)(C)C + [H]	100.7
methoxycarbonyl	COC(=O)C(C)(C)CC(C)(C)C	[CH2]C(C)(CC(C)(C)C)C(=O)OC + [H]	101.4
formyl	CC(C)(C)CC(C)(C)C=O	[CH2]C(C)(C=O)CC(C)(C)C + [H]	101.4
cyclopropyl	CC(C)(C)CC(C)(C)C1CC1	[CH2]C(C)(CC(C)(C)C)C1CC1 + [H]	100.5
hydroxy	CC(C)(C)CC(C)(C)O	[CH2]C(C)(O)CC(C)(C)C + [H]	101.7

substituent	molecule	product	bond dissociation enthalpy (kcal/mol)
fluoro	(4-fluorophenyl)acetylene, C#Cc1ccc(F)cc1	C#Cc1[c]cc(F)cc1 + [H]	114.3
methoxy	(4-methoxyphenyl)acetylene, C#Cc1ccc(OC)cc1	C#Cc1[c]cc(OC)cc1 + [H]	113.7
trifluoromethyl	(4-(trifluoromethyl)phenyl)acetylene, C#Cc1ccc(C(F)(F)F)cc1	C#Cc1[c]cc(C(F)(F)F)cc1 + [H]	114.6
tert-butyl	C#Cc1ccc(C(C)(C)C)cc1	C#Cc1[c]cc(C(C)(C)C)cc1 + [H]	113.6
methylthio	C#Cc1ccc(SC)cc1	C#Cc1[c]cc(SC)cc1 + [H]	113.7
hydroxymethyl	C#Cc1ccc(CO)cc1	C#Cc1[c]cc(CO)cc1 + [H]	113.9
aminomethyl	C#Cc1ccc(CN)cc1	C#Cc1[c]cc(CN)cc1 + [H]	113.6
chloro	(4-chlorophenyl)acetylene, C#Cc1ccc(Cl)cc1	C#Cc1[c]cc(Cl)cc1 + [H]	114.2
ethyl	C#Cc1ccc(CC)cc1	C#Cc1[c]cc(CC)cc1 + [H]	113.8
formyl	C#Cc1ccc(C=O)cc1	C#Cc1[c]cc(C=O)cc1 + [H]	114.2
methoxycarbonyl	C#Cc1ccc(C(=O)OC)cc1	C#Cc1[c]cc(C(=O)OC)cc1 + [H]	114.2
methylsulfonyl	C#Cc1ccc(S(C)(=O)=O)cc1	C#Cc1[c]cc(S(C)(=O)=O)cc1 + [H]	114.5
benzyl	C#Cc1ccc(Cc2ccccc2)cc1	C#Cc1[c]cc(Cc2ccccc2)cc1 + [H]	113.8
cyano	(4-cyanophenyl)acetylene, C#Cc1ccc(C#N)cc1	C#Cc1[c]cc(C#N)cc1 + [H]	114.7
isopropyl	C#Cc1ccc(C(C)C)cc1	C#Cc1[c]cc(C(C)C)cc1 + [H]	113.7
acetyl	C#Cc1ccc(C(C)=O)cc1	C#Cc1[c]cc(C(C)=O)cc1 + [H]	114.0
bromo	C#Cc1ccc(Br)cc1	C#Cc1[c]cc(Br)cc1 + [H]	114.1
hydroxy	C#Cc1ccc(O)cc1	C#Cc1[c]cc(O)cc1 + [H]	114.0
H	ethynylbenzene, C#Cc1ccccc1	C#Cc1[c]cccc1 + [H]	113.9
trifluoromethoxy	C#Cc1ccc(OC(F)(F)F)cc1	C#Cc1[c]cc(OC(F)(F)F)cc1 + [H]	114.3

## Hydrolysis of the C(=O)-O bond with O

substituent	molecule	product	reaction enthalpy (kcal/mol)
acetamido	CC(=O)NC(O)C(=O)OCS	CC(=O)NC(O)C(=O)O + OCS	-0.5
H	O=C(CO)OCS	O=C(O)CO + OCS	3.0
aminomethyl	NCC(O)C(=O)OCS	NCC(O)C(=O)O + OCS	1.9
amino	NC(O)C(=O)OCS	NC(O)C(=O)O + OCS	1.9
cyano	N#CC(O)C(=O)OCS	N#CC(O)C(=O)O + OCS	3.6
hydroxymethyl	O=C(OCS)C(O)CO	O=C(O)C(O)CO + OCS	1.6
phenyl	O=C(OCS)C(O)c1ccccc1	O=C(O)C(O)c1ccccc1 + OCS	3.4
hydroxy	O=C(OCS)C(O)O	O=C(O)C(O)O + OCS	4.0
isopropyl	CC(C)C(O)C(=O)OCS	CC(C)C(O)C(=O)O + OCS	3.6
cyclopropyl	O=C(OCS)C(O)C1CC1	O=C(O)C(O)C1CC1 + OCS	3.4
benzyl	O=C(OCS)C(O)Cc1ccccc1	O=C(O)C(O)Cc1ccccc1 + OCS	2.1
methylsulfonyl	CS(=O)(=O)C(O)C(=O)OCS	CS(=O)(=O)C(O)C(=O)O + OCS	2.8
methylthio	CSC(O)C(=O)OCS	CSC(O)C(=O)O + OCS	3.3
tert-butyl	CC(C)(C)C(O)C(=O)OCS	CC(C)(C)C(O)C(=O)O + OCS	3.9
methyl	CC(O)C(=O)OCS	CC(O)C(=O)O + OCS	3.3
carbamoyl	NC(=O)C(O)C(=O)OCS	NC(=O)C(O)C(=O)O + OCS	-1.2
dimethylamino	CN(C)C(O)C(=O)OCS	CN(C)C(O)C(=O)O + OCS	-0.6
acetyl	CC(=O)C(O)C(=O)OCS	CC(=O)C(O)C(=O)O + OCS	0.9
fluoro	O=C(OCS)C(O)F	O=C(O)C(O)F + OCS	3.4
nitro	O=C(OCS)C(O)[N+](=O)[O-]	O=C(O)C(O)[N+](=O)[O-] + OCS	3.7